## Conformers (calculated, gas phase, atoms numbered as in the SMILES, hydrogens last, from a machine-learned potential, ±0.004 eV)

### O=C(C[C@H]1CCC[C@H](NO)C1)[C@@H]1CCN[C@H]2SCNCC[C@H]21

{"conformer": "1", "shape": "O1-C2-C3-C4 -26°; C2-C3-C4-C5 177°; C7-C8-N9-O10 77°; C8-N9-O10-H34 -126°; O1-C2-C12-C13 -126°; C3 on C4 axial; N9 on C8 equatorial; C2 on C12 equatorial; S17 on C16 axial; C21 on C22 equatorial", "relative_energy_ev": 0.000}
{"conformer": "2", "shape": "O1-C2-C3-C4 29°; C2-C3-C4-C5 67°; C7-C8-N9-O10 75°; C8-N9-O10-H34 -124°; O1-C2-C12-C13 -108°; C3 on C4 axial; N9 on C8 equatorial; C2 on C12 equatorial; S17 on C16 axial; C21 on C22 equatorial", "relative_energy_ev": 0.067}
{"conformer": "3", "shape": "O1-C2-C3-C4 -113°; C2-C3-C4-C5 60°; C7-C8-N9-O10 -72°; C8-N9-O10-H34 124°; O1-C2-C12-C13 -28°", "relative_energy_ev": 0.135}
{"conformer": "4", "shape": "O1-C2-C3-C4 -32°; C2-C3-C4-C5 170°; C7-C8-N9-O10 -72°; C8-N9-O10-H34 124°; O1-C2-C12-C13 -131°", "relative_energy_ev": 0.204}
{"conformer": "5", "shape": "O1-C2-C3-C4 60°; C2-C3-C4-C5 -72°; C7-C8-N9-O10 -180°; C8-N9-O10-H34 -128°; O1-C2-C12-C13 -124°; C3 on C4 axial; N9 on C8 equatorial; C2 on C12 equatorial; S17 on C16 axial; C21 on C22 equatorial", "relative_energy_ev": 0.271}

### O=C(C[C@H]1CCC[C@H](NO)C1)[C@@H]1CCN[C@H]2SCNCC[C@@H]21

{"conformer": "1", "shape": "O1-C2-C3-C4 94°; C2-C3-C4-C5 175°; C7-C8-N9-O10 162°; C8-N9-O10-H34 144°; O1-C2-C12-C13 67°; hydrogen bond O10-H···N19 1.96 Å", "relative_energy_ev": 0.000}
{"conformer": "2", "shape": "O1-C2-C3-C4 6°; C2-C3-C4-C5 68°; C7-C8-N9-O10 -76°; C8-N9-O10-H34 125°; O1-C2-C12-C13 88°", "relative_energy_ev": 0.291}
{"conformer": "3", "shape": "O1-C2-C3-C4 1°; C2-C3-C4-C5 74°; C7-C8-N9-O10 165°; C8-N9-O10-H34 125°; O1-C2-C12-C13 177°", "relative_energy_ev": 0.427}
{"conformer": "4", "shape": "O1-C2-C3-C4 53°; C2-C3-C4-C5 161°; C7-C8-N9-O10 163°; C8-N9-O10-H34 120°; O1-C2-C12-C13 14°", "relative_energy_ev": 0.502}
{"conformer": "5", "shape": "O1-C2-C3-C4 23°; C2-C3-C4-C5 -67°; C7-C8-N9-O10 56°; C8-N9-O10-H34 125°; O1-C2-C12-C13 20°", "relative_energy_ev": 0.515}

### O=C(C[C@H]1CCC[C@@H](NO)C1)[C@H]1CCN[C@H]2SCNCC[C@H]21

{"conformer": "1", "shape": "O1-C2-C3-C4 -59°; C2-C3-C4-C5 159°; C7-C8-N9-O10 70°; C8-N9-O10-H34 -124°; O1-C2-C12-C13 -25°; C3 on C4 equatorial; N9 on C8 equatorial; C2 on C12 equatorial; S17 on C16 equatorial; C21 on C22 axial", "relative_energy_ev": 0.000}
{"conformer": "2", "shape": "O1-C2-C3-C4 -114°; C2-C3-C4-C5 58°; C7-C8-N9-O10 -78°; C8-N9-O10-H34 128°; O1-C2-C12-C13 -144°", "relative_energy_ev": 0.059}
{"conformer": "3", "shape": "O1-C2-C3-C4 -2°; C2-C3-C4-C5 74°; C7-C8-N9-O10 179°; C8-N9-O10-H34 124°; O1-C2-C12-C13 -141°", "relative_energy_ev": 0.101}
{"conformer": "4", "shape": "O1-C2-C3-C4 1°; C2-C3-C4-C5 -66°; C7-C8-N9-O10 -78°; C8-N9-O10-H34 127°; O1-C2-C12-C13 -163°", "relative_energy_ev": 0.106}
{"conformer": "5", "shape": "O1-C2-C3-C4 -18°; C2-C3-C4-C5 172°; C7-C8-N9-O10 180°; C8-N9-O10-H34 125°; O1-C2-C12-C13 -137°", "relative_energy_ev": 0.114}

### CC(=O)CC[SiH2]C1CC1

{"conformer": "1", "shape": "C1-C2-C4-C5 -164°; C2-C4-C5-Si6 77°; C4-C5-Si6-C7 -47°; C5-Si6-C7-C8 154°", "relative_energy_ev": 0.000}
{"conformer": "2", "shape": "C1-C2-C4-C5 -179°; C2-C4-C5-Si6 -179°; C4-C5-Si6-C7 58°; C5-Si6-C7-C8 -154°", "relative_energy_ev": 0.033}
{"conformer": "3", "shape": "C1-C2-C4-C5 180°; C2-C4-C5-Si6 -179°; C4-C5-Si6-C7 -180°; C5-Si6-C7-C8 83°", "relative_energy_ev": 0.041}
{"conformer": "4", "shape": "C1-C2-C4-C5 180°; C2-C4-C5-Si6 -180°; C4-C5-Si6-C7 -59°; C5-Si6-C7-C8 -148°", "relative_energy_ev": 0.044}
{"conformer": "5", "shape": "C1-C2-C4-C5 179°; C2-C4-C5-Si6 180°; C4-C5-Si6-C7 -180°; C5-Si6-C7-C8 36°", "relative_energy_ev": 0.052}

### CCC[C@H](CO)N=O

{"conformer": "1", "shape": "C1-C2-C3-C4 -175°; C2-C3-C4-C5 -68°; C3-C4-C5-O6 174°; C4-C5-O6-H19 73°; C3-C4-N7-O8 122°; hydrogen bond O6-H···O8 2.24 Å", "relative_energy_ev": 0.000}
{"conformer": "2", "shape": "C1-C2-C3-C4 180°; C2-C3-C4-C5 -173°; C3-C4-C5-O6 -53°; C4-C5-O6-H19 -59°; C3-C4-N7-O8 -107°", "relative_energy_ev": 0.010}
{"conformer": "3", "shape": "C1-C2-C3-C4 -174°; C2-C3-C4-C5 -65°; C3-C4-C5-O6 -177°; C4-C5-O6-H19 68°; C3-C4-N7-O8 -88°", "relative_energy_ev": 0.022}
{"conformer": "4", "shape": "C1-C2-C3-C4 63°; C2-C3-C4-C5 -178°; C3-C4-C5-O6 -54°; C4-C5-O6-H19 -59°; C3-C4-N7-O8 -104°", "relative_energy_ev": 0.025}
{"conformer": "5", "shape": "C1-C2-C3-C4 60°; C2-C3-C4-C5 180°; C3-C4-C5-O6 175°; C4-C5-O6-H19 170°; C3-C4-N7-O8 -111°", "relative_energy_ev": 0.039}

### CC(=O)CCOCOCCc1ccccc1

{"conformer": "1", "shape": "C1-C2-C4-C5 160°; C2-C4-C5-O6 -66°; C4-C5-O6-C7 -179°; C5-O6-C7-O8 -57°; O6-C7-O8-C9 -60°", "relative_energy_ev": 0.000}
{"conformer": "2", "shape": "C1-C2-C4-C5 61°; C2-C4-C5-O6 -75°; C4-C5-O6-C7 -168°; C5-O6-C7-O8 -65°; O6-C7-O8-C9 -70°", "relative_energy_ev": 0.019}
{"conformer": "3", "shape": "C1-C2-C4-C5 -106°; C2-C4-C5-O6 60°; C4-C5-O6-C7 158°; C5-O6-C7-O8 -71°; O6-C7-O8-C9 -71°", "relative_energy_ev": 0.023}
{"conformer": "4", "shape": "C1-C2-C4-C5 -154°; C2-C4-C5-O6 70°; C4-C5-O6-C7 -165°; C5-O6-C7-O8 -68°; O6-C7-O8-C9 -70°", "relative_energy_ev": 0.102}
{"conformer": "5", "shape": "C1-C2-C4-C5 -128°; C2-C4-C5-O6 62°; C4-C5-O6-C7 -173°; C5-O6-C7-O8 61°; O6-C7-O8-C9 65°", "relative_energy_ev": 0.131}